Distorted molecules, calculated positions (Å), displacements from the relaxed shape (Å), forces (meV/Å, ±9) and work on the way back, half of force times distance (meV). Atoms in the order of the SMILES, hydrogens last

## C=C(CO/C=C/c1ccc(C#N)cc1)CC(=O)O

C1: at (-3.047, 0.804, 0.408); moved by (-0.004, -0.026, 0.024); force (-1127, 3018, -1372); work (53)
C2: at (-2.506, 0.290, 1.471); moved by (0.020, 0.002, -0.011); force (461, -214, 2528); work (10)
C3: at (-2.048, -1.132, 1.606); moved by (-0.014, 0.000, 0.060); force (-2833, -1152, -2625); work (59)
O4: at (-2.099, -1.837, 0.258); moved by (-0.052, -0.029, -0.044); force (600, 1242, 2175); work (81)
C5: at (-1.019, -1.595, -0.517); moved by (-0.020, -0.003, 0.013); force (442, 763, 747); work (1)
C6: at (0.012, -0.747, -0.326); moved by (0.003, -0.019, 0.026); force (-441, -1196, -1279); work (6)
C7: at (1.148, -0.610, -1.244); moved by (0.019, -0.047, 0.034); force (542, 1115, -1497); work (47)
C8: at (1.336, -1.273, -2.522); moved by (0.055, 0.022, -0.058); force (-4477, -720, 4939); work (274)
C9: at (2.405, -1.114, -3.258); moved by (0.034, -0.021, 0.033); force (1612, -1318, -5179); work (44)
C10: at (3.342, -0.158, -3.010); moved by (-0.003, -0.009, -0.059); force (-214, 1610, 4232); work (132)
C11: at (4.484, 0.032, -3.774); moved by (0.006, -0.020, 0.029); force (4948, 1083, -3741); work (50)
N12: at (5.459, 0.234, -4.467); moved by (0.062, 0.022, 0.024); force (-3904, -845, 2840); work (96)
C13: at (3.195, 0.580, -1.728); moved by (-0.014, -0.009, 0.048); force (496, -692, -3134); work (76)
C14: at (2.084, 0.425, -0.957); moved by (-0.028, 0.044, -0.002); force (-892, -1200, 1611); work (16)
C15: at (-2.399, 1.123, 2.762); moved by (0.031, 0.078, -0.013); force (-1850, -6993, 401); work (304)
C16: at (-1.073, 1.374, 3.116); moved by (-0.054, -0.055, -0.025); force (8206, 2948, 1635); work (323)
O17: at (0.036, 1.162, 2.515); moved by (0.063, -0.024, 0.012); force (-4657, 68, 1787); work (137)
O18: at (-0.957, 2.159, 4.336); moved by (0.030, 0.055, 0.033); force (-3080, -2062, -2445); work (143)
H19: at (-3.097, 0.237, -0.493); moved by (0.010, -0.033, 0.044); force (-236, -164, -494); work (9)
H20: at (-3.402, 1.919, 0.382); moved by (0.007, 0.072, -0.004); force (716, -2339, 58); work (82)
H21: at (-2.739, -1.758, 2.205); moved by (-0.041, -0.048, 0.014); force (201, 596, -256); work (20)
H22: at (-1.110, -1.209, 2.025); moved by (-0.079, -0.044, 0.047); force (2255, -182, 647); work (70)
H23: at (-1.084, -2.172, -1.376); moved by (0.000, 0.061, 0.019); force (-80, -1144, -1461); work (49)
H24: at (-0.043, -0.093, 0.487); moved by (-0.067, -0.007, -0.032); force (362, 889, 1170); work (34)
H25: at (0.520, -1.979, -2.708); moved by (-0.025, 0.055, 0.041); force (699, 23, -613); work (21)
H26: at (2.465, -1.697, -4.248); moved by (-0.015, -0.032, -0.046); force (63, 887, 1649); work (53)
H27: at (3.941, 1.308, -1.527); moved by (-0.020, -0.011, -0.015); force (453, 490, 329); work (10)
H28: at (1.947, 0.940, 0.018); moved by (-0.062, -0.011, 0.060); force (315, -119, -929); work (37)
H29: at (-2.898, 0.441, 3.648); moved by (-0.069, -0.021, 0.037); force (1199, 1727, -1820); work (93)
H30: at (-2.980, 1.924, 2.671); moved by (0.039, -0.036, -0.064); force (-2095, 3575, -83); work (103)
H31: at (-0.047, 2.280, 4.436); moved by (0.015, -0.044, -0.035); force (2319, 305, 180); work (-8)

Sum of the work: 2423 meV. Energy above the relaxed shape: 2502 meV

## N#CCCSCc1ccncc1

N1: at (1.521, -2.322, -1.530); moved by (-0.013, 0.064, -0.034); force (-3433, -1463, 4874); work (107)
C2: at (0.811, -2.618, -0.579); moved by (-0.006, 0.012, 0.044); force (4194, 1283, -6298); work (143)
C3: at (-0.114, -2.929, 0.472); moved by (-0.025, -0.034, -0.023); force (5062, 3795, 2110); work (152)
C4: at (-0.753, -1.651, 0.880); moved by (0.086, -0.010, -0.072); force (-3357, 587, 4336); work (303)
S5: at (-2.053, -1.021, -0.239); moved by (-0.009, -0.020, -0.012); force (768, 138, 486); work (8)
C6: at (-1.044, 0.062, -1.299); moved by (-0.024, 0.018, 0.011); force (1681, -2946, -147); work (47)
C7: at (-0.274, 1.070, -0.577); moved by (-0.062, 0.008, -0.015); force (3293, -695, -835); work (99)
C8: at (-0.844, 2.085, 0.095); moved by (-0.025, 0.022, -0.099); force (1551, 2642, 3339); work (156)
C9: at (-0.019, 3.003, 0.887); moved by (0.002, 0.023, 0.027); force (1402, -3777, -4324); work (100)
N10: at (1.359, 3.001, 0.792); moved by (0.042, 0.039, -0.045); force (-3434, 2232, 2585); work (87)
C11: at (1.866, 2.015, 0.185); moved by (-0.023, 0.019, 0.067); force (2842, -3358, -3231); work (173)
C12: at (1.142, 1.034, -0.578); moved by (-0.035, 0.003, 0.014); force (-304, 897, 1272); work (-16)
H13: at (-0.746, -3.600, 0.187); moved by (0.052, 0.062, -0.002); force (-3864, -4077, -1580); work (225)
H14: at (0.543, -3.286, 1.283); moved by (0.039, 0.007, -0.037); force (-575, -158, 6); work (12)
H15: at (-0.083, -0.840, 1.332); moved by (0.062, 0.007, 0.106); force (-785, -1181, -1066); work (85)
H16: at (-1.488, -1.989, 1.861); moved by (-0.069, -0.094, 0.023); force (1989, 1020, -2428); work (144)
H17: at (-0.398, -0.642, -1.920); moved by (-0.016, -0.069, 0.016); force (-638, 1234, 737); work (32)
H18: at (-1.727, 0.500, -1.924); moved by (0.029, -0.034, 0.024); force (-1773, 1096, -1656); work (64)
H19: at (-1.878, 2.049, 0.242); moved by (0.018, -0.073, -0.024); force (-1493, 449, 128); work (31)
H20: at (-0.449, 3.734, 1.415); moved by (0.024, -0.036, -0.032); force (-1448, 2625, 1946); work (96)
H21: at (3.018, 1.971, 0.160); moved by (0.047, -0.018, 0.053); force (-1858, -49, 6); work (43)
H22: at (1.680, 0.247, -1.062); moved by (-0.021, -0.024, 0.092); force (177, -296, -263); work (10)

Sum of the work: 2103 meV. Energy above the relaxed shape: 2125 meV

## CP(C)(=O)[C@@H]1C[C@H](c2ccccc2)CO1

C1: at (1.572, -3.436, -1.320); moved by (0.101, 0.036, -0.020); force (-4079, -982, 963); work (233)
P2: at (1.618, -1.788, -0.692); moved by (0.000, 0.000, 0.000); force (531, 579, 10); work (0)
C3: at (3.235, -1.207, -1.237); moved by (0.000, 0.000, 0.000); force (-9, 256, 65); work (0)
O4: at (1.387, -1.642, 0.763); moved by (0.000, 0.000, 0.000); force (-70, -111, -23); work (0)
C5: at (0.425, -0.830, -1.698); moved by (0.000, 0.000, 0.000); force (-9, -101, -16); work (0)
C6: at (0.284, 0.607, -1.159); moved by (0.000, 0.000, 0.000); force (42, 19, 26); work (0)
C7: at (-1.160, 0.667, -0.616); moved by (0.000, 0.000, 0.000); force (-29, -14, -26); work (0)
C8: at (-1.315, 1.418, 0.678); moved by (0.000, 0.000, 0.000); force (12, 12, 44); work (0)
C9: at (-2.196, 2.493, 0.772); moved by (0.000, 0.000, 0.000); force (-18, -9, -42); work (0)
C10: at (-2.353, 3.185, 1.970); moved by (0.000, 0.000, 0.000); force (-7, 9, -20); work (0)
C11: at (-1.626, 2.804, 3.090); moved by (0.000, 0.000, 0.000); force (-15, 27, 47); work (0)
C12: at (-0.745, 1.729, 3.007); moved by (0.000, 0.000, 0.000); force (11, -24, -10); work (0)
C13: at (-0.588, 1.039, 1.811); moved by (0.000, 0.000, 0.000); force (-10, 4, -20); work (0)
C14: at (-1.533, -0.812, -0.512); moved by (0.000, 0.000, 0.000); force (3, 2, 21); work (0)
O15: at (-0.860, -1.442, -1.600); moved by (0.000, 0.000, 0.000); force (-23, 6, -17); work (0)
H16: at (2.182, -4.102, -0.769); moved by (0.000, 0.000, 0.000); force (930, -513, 397); work (0)
H17: at (0.460, -3.817, -1.099); moved by (0.000, 0.000, 0.000); force (2204, 829, -406); work (0)
H18: at (1.663, -3.524, -2.371); moved by (0.000, 0.000, 0.000); force (465, 25, -1003); work (0)
H19: at (3.357, -1.316, -2.315); moved by (0.000, 0.000, 0.000); force (-14, -7, 10); work (0)
H20: at (3.352, -0.161, -0.962); moved by (0.000, 0.000, 0.000); force (71, 41, -16); work (0)
H21: at (4.004, -1.787, -0.728); moved by (0.000, 0.000, 0.000); force (-12, -5, 11); work (0)
H22: at (0.720, -0.863, -2.749); moved by (0.000, 0.000, 0.000); force (0, -6, 4); work (0)
H23: at (0.993, 0.800, -0.354); moved by (0.000, 0.000, 0.000); force (-8, -4, -16); work (0)
H24: at (0.445, 1.347, -1.940); moved by (0.000, 0.000, 0.000); force (2, -18, 6); work (0)
H25: at (-1.799, 1.126, -1.371); moved by (0.000, 0.000, 0.000); force (6, 0, 3); work (0)
H26: at (-2.765, 2.790, -0.101); moved by (0.000, 0.000, 0.000); force (13, 0, 25); work (0)
H27: at (-3.041, 4.017, 2.025); moved by (0.000, 0.000, 0.000); force (5, -4, 2); work (0)
H28: at (-1.746, 3.337, 4.023); moved by (0.000, 0.000, 0.000); force (5, -10, -19); work (0)
H29: at (-0.179, 1.425, 3.876); moved by (0.000, 0.000, 0.000); force (5, 1, 6); work (0)
H30: at (0.101, 0.203, 1.755); moved by (0.000, 0.000, 0.000); force (5, 2, -1); work (0)
H31: at (-1.191, -1.228, 0.438); moved by (0.000, 0.000, 0.000); force (1, 2, -7); work (0)
H32: at (-2.597, -0.997, -0.636); moved by (0.000, 0.000, 0.000); force (-8, -3, -1); work (0)

Sum of the work: 233 meV. Energy above the relaxed shape: 254 meV

## COCCCN=[N+]=[N-]

C1: at (-1.120, 1.416, 1.181); moved by (0.310, -0.045, 0.088); force (-8956, 1413, -2442); work (1527)
O2: at (-1.027, 0.206, 0.592); moved by (0.000, 0.000, 0.000); force (2258, -865, 388); work (0)
C3: at (0.306, -0.092, 0.945); moved by (0.000, 0.000, 0.000); force (968, -1638, -526); work (0)
C4: at (0.706, -1.378, 0.256); moved by (0.000, 0.000, 0.000); force (220, -119, 56); work (0)
C5: at (0.483, -1.327, -1.248); moved by (0.000, 0.000, 0.000); force (-20, 39, 7); work (0)
N6: at (1.250, -0.235, -1.881); moved by (0.000, 0.000, 0.000); force (0, 17, -4); work (0)
N7: at (0.649, 0.838, -1.953); moved by (0.000, 0.000, 0.000); force (38, -84, 3); work (0)
N8: at (0.197, 1.872, -2.079); moved by (0.000, 0.000, 0.000); force (-27, 67, 0); work (0)
H9: at (-2.465, 1.611, 0.798); moved by (0.000, 0.000, 0.000); force (3037, 131, 1160); work (0)
H10: at (-1.359, 1.490, 2.185); moved by (0.000, 0.000, 0.000); force (688, -235, 2303); work (0)
H11: at (-0.816, 2.264, 0.675); moved by (0.000, 0.000, 0.000); force (1825, 1412, -850); work (0)
H12: at (0.966, 0.728, 0.636); moved by (0.000, 0.000, 0.000); force (-23, -77, -31); work (0)
H13: at (0.398, -0.194, 2.032); moved by (0.000, 0.000, 0.000); force (-25, -23, -35); work (0)
H14: at (1.758, -1.576, 0.465); moved by (0.000, 0.000, 0.000); force (18, -46, -20); work (0)
H15: at (0.123, -2.208, 0.661); moved by (0.000, 0.000, 0.000); force (8, 21, 0); work (0)
H16: at (-0.579, -1.214, -1.467); moved by (0.000, 0.000, 0.000); force (1, -14, -13); work (0)
H17: at (0.840, -2.244, -1.711); moved by (0.000, 0.000, 0.000); force (-9, 1, 3); work (0)

Sum of the work: 1527 meV. Energy above the relaxed shape: 2021 meV

## CC#CC(=S)CCC(=O)O

C1: at (-1.371, 3.134, -1.399); moved by (-0.020, -0.001, -0.029); force (1168, 198, 1286); work (30)
C2: at (-0.802, 2.241, -0.370); moved by (-0.002, -0.020, -0.026); force (-1282, 1826, -2092); work (-10)
C3: at (-0.319, 1.602, 0.503); moved by (0.012, 0.034, -0.029); force (1247, -1996, 2392); work (61)
C4: at (0.211, 0.738, 1.527); moved by (0.007, 0.023, -0.009); force (-159, -720, -384); work (7)
S5: at (0.991, 1.293, 2.841); moved by (0.004, -0.021, 0.005); force (11, 217, 35); work (2)
C6: at (0.037, -0.780, 1.296); moved by (0.014, -0.018, -0.003); force (-872, 925, -360); work (14)
C7: at (0.881, -1.231, 0.106); moved by (0.015, -0.011, -0.009); force (301, 529, 45); work (1)
C8: at (0.574, -2.676, -0.258); moved by (-0.026, -0.020, -0.019); force (3438, 3165, -717); work (70)
O9: at (-0.266, -3.324, 0.199); moved by (0.014, 0.017, -0.012); force (-3209, -2464, 1439); work (52)
O10: at (1.474, -3.104, -1.151); moved by (0.000, 0.002, 0.011); force (296, 37, -486); work (3)
H11: at (-0.527, 3.687, -1.832); moved by (0.029, -0.023, 0.008); force (-428, 4, -19); work (6)
H12: at (-2.065, 3.833, -0.917); moved by (-0.007, -0.001, 0.010); force (109, -174, -323); work (2)
H13: at (-1.838, 2.547, -2.146); moved by (0.028, -0.015, -0.009); force (-614, -316, -773); work (3)
H14: at (-1.045, -0.978, 1.109); moved by (-0.018, -0.011, 0.022); force (765, 110, -12); work (8)
H15: at (0.308, -1.310, 2.200); moved by (0.003, -0.005, 0.002); force (150, -2, 100); work (0)
H16: at (1.970, -1.065, 0.342); moved by (0.039, 0.039, 0.022); force (-985, -466, -357); work (32)
H17: at (0.664, -0.609, -0.785); moved by (0.011, 0.010, -0.014); force (95, -288, 410); work (4)
H18: at (1.227, -4.001, -1.368); moved by (0.000, 0.019, -0.022); force (-31, -583, -184); work (4)

Sum of the work: 287 meV. Energy above the relaxed shape: 281 meV